Reaction energies, calculated (gas phase, 298.15 K, ±3 kJ/mol):

reaction: type | reaction enthalpy (kJ/mol)
O=C(O)COC(=O)CC(F)(F)F + chlorine, ClCl -> O=C(CC(F)(F)F)OC(Cl)C(=O)O + hydrogen chloride, Cl: chlorination of a saturated carbon | -99.2
O=C(O)COC(=O)CC(F)(F)F + methanol, CO -> COC(=O)COC(=O)CC(F)(F)F + water, O: esterification with methanol | -22.5
COc1cccc(Cc2ccccc2)c1 + chlorine, ClCl -> COc1cccc(C(Cl)c2ccccc2)c1 + hydrogen chloride, Cl: chlorination of a saturated carbon | -117.4
COc1cccc(Cc2ccccc2)c1 + chlorine, ClCl -> ClCOc1cccc(Cc2ccccc2)c1 + hydrogen chloride, Cl: chlorination of a saturated carbon | -127.4